Computed conformers (gas phase, atoms numbered as in the SMILES, hydrogens last, from a machine-learned potential, ±0.4 kJ/mol)

CS[C@@]1(P(C)C)CC[C@@]1(N[C@H](N)C(C)C)C(=O)[C@H](C#N)NC(C)=O

conformer,shape,energy above the lowest (kJ/mol)
1,C1-S2-C3-P4 -117°; S2-C3-P4-C5 63°; C8-C9-N10-C11 103°; C9-N10-C11-N12 -47°; N10-C11-N12-H40 168°,0.00
2,C1-S2-C3-P4 -133°; S2-C3-P4-C5 62°; C8-C9-N10-C11 -176°; C9-N10-C11-N12 -67°; N10-C11-N12-H40 157°; hydrogen bond N12-H···O24 2.12 Å,7.52
3,C1-S2-C3-P4 -78°; S2-C3-P4-C5 -73°; C8-C9-N10-C11 79°; C9-N10-C11-N12 61°; N10-C11-N12-H40 -168°,14.41
4,C1-S2-C3-P4 -156°; S2-C3-P4-C5 -169°; C8-C9-N10-C11 52°; C9-N10-C11-N12 -108°; N10-C11-N12-H40 -49°; hydrogen bond N10-H···O24 2.21 Å,18.46
5,C1-S2-C3-P4 -74°; S2-C3-P4-C5 -76°; C8-C9-N10-C11 77°; C9-N10-C11-N12 -76°; N10-C11-N12-H40 94°,28.89

CS[C@@]1(P(C)C)CC[C@@H]2CCCC[C@@H]2C1

conformer,shape,energy above the lowest (kJ/mol)
1,C1-S2-C3-P4 72°; S2-C3-P4-C5 75°; S2 on C3 axial; P4 on C3 equatorial; C10 on C9 axial; C13 on C14 equatorial; C8 on C9 equatorial; C15 on C14 axial,0.00
2,C1-S2-C3-P4 91°; S2-C3-P4-C5 -48°; S2 on C3 axial; P4 on C3 equatorial; C10 on C9 axial; C13 on C14 equatorial; C8 on C9 equatorial; C15 on C14 axial,3.96
3,C1-S2-C3-P4 -95°; S2-C3-P4-C5 68°; S2 on C3 axial; P4 on C3 equatorial; C10 on C9 axial; C13 on C14 equatorial; C8 on C9 equatorial; C15 on C14 axial,10.32
4,C1-S2-C3-P4 -147°; S2-C3-P4-C5 82°; S2 on C3 axial; P4 on C3 equatorial; C10 on C9 axial; C13 on C14 equatorial; C8 on C9 equatorial; C15 on C14 axial,22.79
5,C1-S2-C3-P4 71°; S2-C3-P4-C5 177°,25.01

CS[C@@]1(P(C)C)CC[C@@H]2CCCC[C@H]2C1

conformer,shape,energy above the lowest (kJ/mol)
1,C1-S2-C3-P4 -69°; S2-C3-P4-C5 -75°,0.00
2,C1-S2-C3-P4 69°; S2-C3-P4-C5 178°,3.08
3,C1-S2-C3-P4 90°; S2-C3-P4-C5 57°,6.79
4,C1-S2-C3-P4 -170°; S2-C3-P4-C5 62°,9.79
5,C1-S2-C3-P4 -89°; S2-C3-P4-C5 169°,13.07